Conformers (computed, isolated molecules, atoms numbered as in the SMILES, hydrogens last, from a machine-learned potential, ±0.004 eV):

Cc1ccc(/C=C/N(C)CCN)cc1

conformer: shape | ΔE (eV)
1: C4-C5-C6-C7 22°; C6-C7-N8-C9 -4°; C7-N8-C10-C11 83°; N8-C10-C11-N12 -61°; C10-C11-N12-H29 55° | 0.000
2: C4-C5-C6-C7 176°; C6-C7-N8-C9 -6°; C7-N8-C10-C11 84°; N8-C10-C11-N12 -61°; C10-C11-N12-H29 -61° | 0.011
3: C4-C5-C6-C7 166°; C6-C7-N8-C9 2°; C7-N8-C10-C11 108°; N8-C10-C11-N12 -62°; C10-C11-N12-H29 62° | 0.035
4: C4-C5-C6-C7 -165°; C6-C7-N8-C9 -10°; C7-N8-C10-C11 -74°; N8-C10-C11-N12 -61°; C10-C11-N12-H29 58° | 0.038
5: C4-C5-C6-C7 22°; C6-C7-N8-C9 -5°; C7-N8-C10-C11 77°; N8-C10-C11-N12 -179°; C10-C11-N12-H29 173° | 0.049

Cc1ccc(/C=C\N(C)CF)cc1

1: C4-C5-C6-C7 154°; C6-C7-N8-C9 -54°; C7-N8-C10-F11 73° | 0.000
2: C4-C5-C6-C7 -43°; C6-C7-N8-C9 -35°; C7-N8-C10-F11 76° | 0.013
3: C4-C5-C6-C7 108°; C6-C7-N8-C9 158°; C7-N8-C10-F11 82° | 0.079
4: C4-C5-C6-C7 26°; C6-C7-N8-C9 -171°; C7-N8-C10-F11 -138° | 0.095

Cc1ccc(/C=C\N(C)CN)cc1

1: C4-C5-C6-C7 -165°; C6-C7-N8-C9 64°; C7-N8-C10-N11 67°; N8-C10-N11-H26 -66° | 0.000
2: C4-C5-C6-C7 51°; C6-C7-N8-C9 8°; C7-N8-C10-N11 82°; N8-C10-N11-H26 -57° | 0.001
3: C4-C5-C6-C7 53°; C6-C7-N8-C9 166°; C7-N8-C10-N11 57°; N8-C10-N11-H26 -65° | 0.008
4: C4-C5-C6-C7 31°; C6-C7-N8-C9 -176°; C7-N8-C10-N11 65°; N8-C10-N11-H26 165° | 0.037
5: C4-C5-C6-C7 55°; C6-C7-N8-C9 162°; C7-N8-C10-N11 62°; N8-C10-N11-H26 -80° | 0.044

Cc1ccc(/C=C/N(C)CS(C)(=O)=O)cc1

1: C4-C5-C6-C7 21°; C6-C7-N8-C9 0°; C7-N8-C10-S11 84°; N8-C10-S11-C12 -62° | 0.000
2: C4-C5-C6-C7 -156°; C6-C7-N8-C9 0°; C7-N8-C10-S11 84°; N8-C10-S11-C12 -63° | 0.001
3: C4-C5-C6-C7 14°; C6-C7-N8-C9 171°; C7-N8-C10-S11 93°; N8-C10-S11-C12 -64° | 0.083
4: C4-C5-C6-C7 -157°; C6-C7-N8-C9 4°; C7-N8-C10-S11 -66°; N8-C10-S11-C12 -49° | 0.092

Cc1ccc(/C=C\N(C)CS(C)(=O)=O)cc1

1: C4-C5-C6-C7 38°; C6-C7-N8-C9 24°; C7-N8-C10-S11 88°; N8-C10-S11-C12 -69° | 0.000
2: C4-C5-C6-C7 39°; C6-C7-N8-C9 24°; C7-N8-C10-S11 88°; N8-C10-S11-C12 -68° | 0.000
3: C4-C5-C6-C7 -146°; C6-C7-N8-C9 -174°; C7-N8-C10-S11 70°; N8-C10-S11-C12 -83° | 0.012
4: C4-C5-C6-C7 145°; C6-C7-N8-C9 173°; C7-N8-C10-S11 -71°; N8-C10-S11-C12 82° | 0.013
5: C4-C5-C6-C7 108°; C6-C7-N8-C9 167°; C7-N8-C10-S11 150°; N8-C10-S11-C12 -63° | 0.104

Cc1ccc(/C=C\N(C)Cc2cccs2)cc1

1: C4-C5-C6-C7 158°; C6-C7-N8-C9 172°; C7-N8-C10-C11 167°; N8-C10-C11-C12 126° | 0.000
2: C4-C5-C6-C7 28°; C6-C7-N8-C9 -173°; C7-N8-C10-C11 71°; N8-C10-C11-C12 101° | 0.017
3: C4-C5-C6-C7 52°; C6-C7-N8-C9 6°; C7-N8-C10-C11 88°; N8-C10-C11-C12 117° | 0.033
4: C4-C5-C6-C7 47°; C6-C7-N8-C9 15°; C7-N8-C10-C11 76°; N8-C10-C11-C12 -84° | 0.037
5: C4-C5-C6-C7 22°; C6-C7-N8-C9 -175°; C7-N8-C10-C11 -157°; N8-C10-C11-C12 28° | 0.040